Calculated geometry and vibrations (isolated molecules, Å, at the energy minimum)

**CC(=O)C[C@](N)(O)Cc1ccc(Cl)cc1, C11H14ClNO2**

Frequencies (harmonic, cm-1): 32, 42, 51, 61, 105, 121, 133, 175, 236, 252, 319, 330, 336, 369, 392, 414, 418, 430, 475, 484, 508, 549, 562, 642, 665, 687, 745, 809, 823, 838, 842, 854, 879, 892, 926, 966, 982, 984, 1003, 1019, 1037, 1096, 1119, 1127, 1190, 1197, 1199, 1222, 1236, 1264, 1285, 1317, 1344, 1357, 1374, 1404, 1436, 1440, 1468, 1473, 1481, 1485, 1531, 1621, 1646, 1666, 1758, 3038, 3047, 3056, 3090, 3110, 3118, 3166, 3181, 3200, 3212, 3215, 3500, 3583, 3764
Zero-point energy: 618 kJ/mol
Entropy at 298.15 K (vibrations below 60 cm^-1 counted as 60): 517.2 J/(mol K)
Rotational constants (GHz): 1.882, 0.195, 0.192

29
C11H14ClNO2
H -1.5645 -1.2581 -1.0693
H -0.5860 -0.1983 2.8824
C -0.7590 3.4250 1.5667
C 0.0192 2.4799 0.9113
C 1.1787 -3.4166 -2.9415
O 0.1693 0.6547 -1.5312
C 1.0648 -1.5587 -1.1802
C -1.4729 3.0499 2.6977
C 0.5292 -2.1476 -2.4652
H 1.8598 0.5658 0.3255
H -0.8150 4.4424 1.2089
Cl -2.4458 4.2249 3.5199
H 1.1686 -2.3611 -0.4478
N -1.0746 -0.9513 -0.2385
H 2.0710 -1.1865 -1.3938
H 0.9385 -4.2220 -2.2466
H -0.2460 0.2987 -2.3253
O -0.3765 -1.6262 -3.0885
H 0.8182 -3.6695 -3.9332
H 1.1247 -0.7003 1.3143
H 2.2629 -3.3088 -2.9474
C 0.2202 -0.4242 -0.6015
C 0.9114 0.1338 0.6461
H -1.6293 -0.2181 0.1862
C -1.4177 1.7512 3.1801
C -0.6322 0.8173 2.5119
H 0.5660 2.7601 0.0225
C 0.0934 1.1645 1.3732
H -1.9763 1.4792 4.0632

**NC[C@H]1CCCC[C@H](CCCl)C[C@H]1CN, C12H25ClN2**

Frequencies (harmonic, cm-1): 46, 63, 85, 98, 107, 131, 136, 158, 192, 199, 223, 237, 258, 273, 287, 325, 331, 342, 359, 403, 421, 468, 490, 522, 580, 625, 686, 756, 773, 788, 803, 837, 841, 854, 872, 896, 919, 945, 962, 998, 1001, 1014, 1038, 1049, 1067, 1098, 1106, 1111, 1128, 1133, 1142, 1150, 1174, 1182, 1196, 1218, 1233, 1241, 1268, 1284, 1310, 1312, 1320, 1324, 1336, 1341, 1353, 1358, 1373, 1390, 1397, 1401, 1405, 1409, 1411, 1417, 1421, 1432, 1472, 1482, 1486, 1492, 1499, 1503, 1512, 1517, 1521, 1650, 1659, 2974, 2988, 3000, 3011, 3014, 3025, 3028, 3033, 3038, 3044, 3053, 3055, 3056, 3062, 3065, 3080, 3082, 3092, 3094, 3108, 3147, 3493, 3516, 3576, 3619
Zero-point energy: 968 kJ/mol
Entropy at 298.15 K (vibrations below 60 cm^-1 counted as 60): 541.5 J/(mol K)
Rotational constants (GHz): 0.734, 0.345, 0.272

40
C12H25ClN2
C -0.2919 0.7476 -1.9935
H 3.6033 -0.8246 0.6548
C -1.0779 -1.9078 1.4738
C 1.3180 -0.9656 1.7869
N -4.1294 -0.0313 0.1960
C 0.7203 1.0889 0.3384
H -1.2497 0.6726 -2.5089
Cl 3.3058 -0.4888 -2.2589
H -4.0603 -1.0299 0.3507
C -0.1031 -1.0987 2.3208
H 3.3048 0.8218 1.1892
C -0.5647 1.0436 -0.5104
H 0.1971 -0.2192 -2.1169
H -2.0204 -1.9711 2.0242
N 0.5165 1.7317 -2.7060
H -0.9581 2.0688 -0.4840
C 1.5526 -0.2007 0.4711
H -0.5342 -1.5577 -0.5854
H 1.7558 -1.9630 1.6813
H -5.0108 0.1166 -0.2782
H 3.1308 1.5788 -1.1672
H -0.0385 -1.5733 3.3026
H 1.3284 -0.8603 -0.3670
H -0.7064 -2.9314 1.3754
C 3.0564 0.0894 0.4129
H 0.4673 1.4563 1.3372
C -1.6928 0.1629 0.0609
H 1.9044 -0.4607 2.5622
H -0.5166 -0.1063 2.5064
C -1.3681 -1.3450 0.0812
H 0.3123 2.6717 -2.3944
C 3.5933 0.6347 -0.8920
H -3.1458 1.4929 -0.8096
H -1.8666 0.4927 1.0889
H 1.5023 1.5629 -2.5767
H -3.0189 -0.0595 -1.6351
H 1.3470 1.8687 -0.1016
C -3.0210 0.4200 -0.6498
H 4.6685 0.7775 -0.8425
H -2.2096 -1.9049 -0.3368

**NC[C@H]1CCCC[C@H](CCCl)C[C@@H]1CN, C12H25ClN2**

Frequencies (harmonic, cm-1): 36, 41, 76, 93, 115, 134, 139, 183, 207, 210, 221, 248, 260, 280, 299, 322, 332, 378, 407, 426, 440, 456, 503, 572, 609, 637, 692, 728, 765, 810, 838, 850, 853, 871, 881, 918, 932, 947, 966, 979, 996, 998, 1039, 1053, 1060, 1084, 1094, 1114, 1120, 1134, 1144, 1156, 1163, 1181, 1196, 1217, 1227, 1245, 1259, 1268, 1297, 1305, 1311, 1319, 1328, 1344, 1351, 1357, 1374, 1382, 1385, 1396, 1405, 1408, 1414, 1422, 1424, 1432, 1473, 1487, 1492, 1498, 1500, 1513, 1519, 1528, 1542, 1658, 1660, 2971, 3006, 3013, 3015, 3017, 3021, 3024, 3027, 3031, 3037, 3044, 3051, 3066, 3068, 3070, 3072, 3075, 3080, 3092, 3094, 3151, 3501, 3504, 3585, 3588
Zero-point energy: 970 kJ/mol
Entropy at 298.15 K (vibrations below 60 cm^-1 counted as 60): 537.6 J/(mol K)
Rotational constants (GHz): 0.813, 0.274, 0.239

40
C12H25ClN2
C 0.8975 -1.1560 -0.9728
C -0.9942 1.0826 1.0990
H -1.0972 2.4329 -2.0541
H 1.1923 2.0547 -2.3358
C -0.3074 -1.1327 -0.0222
N -1.9856 -1.3558 2.4705
H 0.0865 -1.9159 2.4922
H 0.8769 0.0402 1.3389
C 1.6299 -2.1707 -3.2222
H 2.4147 0.0568 -1.8647
H -1.4616 0.8169 -1.5417
H -1.1767 2.9470 0.1264
C -0.5586 2.0565 -0.0084
H -0.3506 -0.4600 3.3691
H -1.5580 1.2572 3.1735
H -2.2109 -1.9473 1.6806
N 0.3334 2.2303 2.8490
H -1.5844 2.7657 2.2800
H 1.6942 -1.6981 -0.4539
H 0.2839 2.8804 3.6213
H 0.8406 1.4245 3.1908
C 0.5225 -1.9727 -2.2089
H 1.7727 0.7129 -0.3968
H 1.2936 -2.7746 -4.0596
H 0.3760 0.7224 -3.1113
C -0.7058 1.5994 -1.4677
C 0.6004 1.1583 -2.1336
H -1.2149 -0.8837 -0.5739
H 2.0151 -1.2279 -3.5993
Cl 3.0307 -3.0375 -2.5164
H -2.2190 -1.8862 3.2989
C 1.4793 0.2136 -1.3215
H -0.3045 -1.4814 -2.7323
H -0.4449 -2.1667 0.3116
H -2.0298 0.7892 0.8985
C -0.1789 -0.2228 1.2165
H 0.4649 2.3845 0.1843
C -1.0180 1.8452 2.4265
C -0.5595 -1.0290 2.4626
H 0.1555 -2.9520 -1.8931

**NC[C@H]1CCCC[C@@H](CCCl)C[C@@H]1CN, C12H25ClN2**

Frequencies (harmonic, cm-1): 25, 42, 54, 83, 109, 122, 152, 175, 196, 200, 224, 234, 246, 256, 262, 308, 342, 358, 397, 425, 458, 469, 487, 514, 556, 587, 729, 756, 763, 794, 834, 840, 861, 875, 880, 891, 938, 958, 979, 992, 1002, 1040, 1043, 1056, 1078, 1088, 1097, 1107, 1121, 1130, 1144, 1158, 1165, 1180, 1200, 1218, 1242, 1262, 1274, 1288, 1303, 1312, 1316, 1324, 1331, 1332, 1355, 1365, 1377, 1387, 1388, 1393, 1402, 1407, 1412, 1418, 1421, 1427, 1482, 1489, 1492, 1496, 1499, 1505, 1510, 1518, 1521, 1656, 1659, 2970, 2991, 2994, 3002, 3011, 3014, 3024, 3028, 3034, 3039, 3042, 3050, 3057, 3060, 3069, 3074, 3081, 3083, 3088, 3104, 3151, 3493, 3499, 3580, 3586
Zero-point energy: 968 kJ/mol
Entropy at 298.15 K (vibrations below 60 cm^-1 counted as 60): 546.1 J/(mol K)
Rotational constants (GHz): 0.706, 0.290, 0.235

40
C12H25ClN2
H -2.2722 -0.5368 -0.4284
H 0.1567 -2.0511 -3.7695
C -1.8070 2.1522 -0.2495
H 0.1555 0.4794 -1.1447
C 2.3500 -0.3964 -0.5656
H -0.9282 -2.2820 -1.7255
H 0.1908 -2.1369 1.5371
H -0.7289 -0.1270 2.9584
H -0.4294 2.4311 2.0057
C 0.1491 0.4595 2.6692
H 1.5811 -0.9867 3.2801
H -2.3160 1.0111 1.4799
C -0.6129 -1.2830 -2.0384
C -0.2388 1.4502 1.5650
N 3.5734 -1.0863 -0.1602
H 0.6634 -0.5453 -3.4503
H -3.9596 1.9380 -0.1942
H 3.6551 -1.9547 -0.6755
H 1.2039 -2.1523 -0.7198
H 2.1868 0.1124 2.0771
C -1.3580 -0.3328 0.1347
H 0.6022 1.5910 0.8795
H -3.1912 1.0648 -1.5279
C -0.1498 -0.5148 -0.7966
H -1.4988 -0.7808 -2.4474
C -3.1509 1.9634 -0.9204
H -1.3413 -1.0810 0.9251
C 1.0982 -1.5745 1.3032
C -1.4816 1.0560 0.7694
H 1.9203 -2.2792 1.4303
H 0.4322 1.0256 3.5584
Cl -3.5044 3.3227 -2.0305
H 2.3050 -0.2021 -1.6417
N 0.4550 -1.4389 -3.0226
H 4.3831 -0.5332 -0.4066
C 1.3107 -0.4804 2.3502
C 1.1068 -1.1995 -0.1874
H -1.8092 3.1191 0.2569
H 2.3299 0.5726 -0.0619
H -1.0310 2.2066 -1.0158

**CN(CF)[C@H]1c2cscc2C[C@H]2CCOC[C@]21OCCC(=O)O, C16H22FNO4S**

Frequencies (harmonic, cm-1): 31, 42, 51, 72, 82, 101, 120, 127, 136, 145, 172, 181, 196, 198, 228, 239, 258, 264, 291, 307, 312, 333, 373, 377, 392, 455, 460, 475, 494, 508, 539, 558, 582, 595, 628, 651, 691, 708, 720, 758, 767, 774, 813, 836, 842, 853, 864, 874, 883, 887, 910, 938, 940, 967, 987, 998, 1030, 1050, 1066, 1077, 1095, 1108, 1122, 1137, 1142, 1147, 1154, 1157, 1196, 1199, 1210, 1227, 1242, 1255, 1257, 1265, 1275, 1289, 1297, 1303, 1332, 1349, 1364, 1373, 1376, 1384, 1397, 1411, 1412, 1420, 1432, 1435, 1446, 1460, 1463, 1471, 1486, 1490, 1492, 1494, 1513, 1522, 1525, 1532, 1554, 1587, 1838, 2995, 3000, 3014, 3025, 3026, 3045, 3049, 3050, 3065, 3066, 3081, 3084, 3108, 3118, 3120, 3122, 3133, 3147, 3163, 3239, 3250, 3559
Zero-point energy: 983 kJ/mol
Entropy at 298.15 K (vibrations below 60 cm^-1 counted as 60): 630.8 J/(mol K)
Rotational constants (GHz): 0.400, 0.171, 0.144

45
C16H22FNO4S
H -1.7454 2.2268 -2.3859
H 0.6946 -1.5131 1.9218
C -1.3345 1.2465 -2.1393
N 2.2573 -0.4110 -0.1929
C 2.4412 -1.7232 -0.6125
C -0.0170 1.0465 -2.8266
H -2.7209 0.9512 1.0055
H 3.4994 -1.9804 -0.6319
H 0.9956 0.2762 3.6213
O -1.5462 1.4344 3.3014
H 3.9853 -0.4070 0.9554
H 1.3251 1.3860 -0.2087
C -1.0370 0.5305 4.1578
C -0.1353 -0.8662 2.2021
F 1.8808 -2.6924 0.2768
H -0.8410 -1.3889 -1.5676
C -0.8107 -1.3160 -0.4726
H 0.2231 -1.1587 4.2943
H 2.5140 -0.3607 1.9276
H -0.4607 1.5841 -4.9138
H -0.1732 -2.1101 -0.0991
C 1.1348 0.5728 -2.1366
H 3.0312 1.0785 1.0410
H -3.4037 1.4873 -0.5219
C 0.0859 -0.3289 3.6054
H -3.9942 -0.8955 0.1111
H 3.2096 0.1075 -2.6996
C -0.2780 0.0642 -0.1003
H -1.0607 -1.4390 2.1434
C 2.2148 0.4237 -2.9642
H -3.2123 -0.7762 -1.4659
O -1.4360 0.4503 5.2863
O -2.0931 -1.5463 0.0790
H 1.9718 -1.8949 -1.5773
S 1.8381 0.8488 -4.5742
C -3.0667 -0.6286 -0.3899
H -0.9406 2.0818 -0.1943
H -1.1224 1.2957 2.4353
C 2.9717 -0.0074 1.0013
O -0.2108 0.2639 1.3231
C 1.1359 0.3977 -0.6407
H -2.0434 0.5176 -2.5352
C 0.2278 1.2402 -4.1592
C -1.2767 1.1258 -0.6071
C -2.6771 0.8062 -0.0727

**CN(CF)[C@H]1c2cscc2C[C@H]2CCOC[C@@]21OCCC(=O)O, C16H22FNO4S**

Frequencies (harmonic, cm-1): 18, 30, 39, 58, 64, 94, 110, 118, 137, 153, 178, 185, 198, 202, 219, 247, 265, 280, 292, 305, 318, 326, 356, 378, 387, 435, 462, 478, 490, 521, 524, 544, 570, 598, 614, 634, 674, 676, 684, 715, 741, 782, 808, 832, 848, 856, 857, 871, 880, 892, 906, 940, 950, 965, 1000, 1023, 1046, 1047, 1077, 1094, 1106, 1109, 1122, 1135, 1142, 1153, 1158, 1172, 1179, 1189, 1203, 1214, 1230, 1246, 1252, 1261, 1278, 1283, 1285, 1309, 1323, 1328, 1350, 1367, 1384, 1390, 1398, 1402, 1404, 1415, 1423, 1427, 1430, 1443, 1462, 1463, 1480, 1484, 1490, 1491, 1504, 1513, 1516, 1529, 1544, 1586, 1818, 2968, 2970, 2988, 3009, 3027, 3036, 3037, 3042, 3060, 3064, 3082, 3083, 3092, 3107, 3112, 3125, 3135, 3149, 3160, 3240, 3244, 3768
Zero-point energy: 980 kJ/mol
Entropy at 298.15 K (vibrations below 60 cm^-1 counted as 60): 636.0 J/(mol K)
Rotational constants (GHz): 0.285, 0.202, 0.179

45
C16H22FNO4S
H -0.1231 2.4747 -1.1103
C 1.0903 1.1882 -3.2383
N -1.3907 0.9516 -1.7582
C -0.1846 -3.2044 1.3098
H -3.1843 1.4461 -2.6064
O -1.3354 -2.3779 1.2770
O -0.0962 0.3296 0.7659
C -0.6411 1.7034 2.5708
H -2.0635 0.8504 1.2116
O 0.8574 0.2039 3.7285
H -1.6399 3.0138 -1.8434
H 1.1476 -1.6933 2.0254
H 2.3468 -0.0432 0.6248
H -2.7379 -0.2985 -2.6578
C 0.9491 0.4237 -2.1113
O 1.3598 2.3820 3.6306
H -1.3113 -0.3215 2.3131
S 2.7264 1.5521 -3.5585
H -1.6312 2.3781 -0.1944
H 2.0955 2.0497 4.1605
H -2.3653 -1.1086 0.1047
C 1.0732 -2.3736 1.1744
H -1.4725 -2.3544 -0.7771
H -0.6938 -0.8995 -2.2656
H 1.9509 -3.0243 1.1842
C -1.1325 0.5661 1.7085
C 3.2515 0.6773 -2.1865
H 1.0154 -2.2600 -0.9680
H -1.4113 1.9826 3.2930
C -2.6970 0.6242 -2.0838
C 1.0458 -1.5661 -0.1171
C -0.3809 -0.0868 -1.6003
C -0.2409 -0.7209 -0.1875
H 0.3089 1.5625 -3.8785
C -1.4281 -1.6545 0.0696
H -0.2453 -3.9434 0.4988
H 4.3010 0.6105 -1.9513
H -0.2185 -3.7316 2.2605
C 2.2850 -0.6918 -0.2513
H -0.4152 2.5835 1.9716
C -1.1869 2.2702 -1.1846
C 0.5838 1.3136 3.3538
F -3.5435 0.4045 -0.9484
H 3.1792 -1.3171 -0.2592
C 2.2033 0.1294 -1.4992